# Conformers (computed, gas phase, atoms numbered as in the SMILES, hydrogens last, ±0.1 kcal/mol)

## C=C[C@H](S)S/C=C\C=O

| conformer | shape | energy above the lowest (kcal/mol) |
| --- | --- | --- |
| 1 | C1-C2-C3-S4 -119°; C2-C3-S4-H14 -69°; C2-C3-S5-C6 -178°; C3-S5-C6-C7 178°; C6-C7-C8-O9 0° | 0.00 |
| 2 | C1-C2-C3-S4 -115°; C2-C3-S4-H14 -170°; C2-C3-S5-C6 67°; C3-S5-C6-C7 -176°; C6-C7-C8-O9 -1° | 0.09 |
| 3 | C1-C2-C3-S4 -123°; C2-C3-S4-H14 -175°; C2-C3-S5-C6 -65°; C3-S5-C6-C7 -167°; C6-C7-C8-O9 -178° | 0.79 |
| 4 | C1-C2-C3-S4 9°; C2-C3-S4-H14 -175°; C2-C3-S5-C6 63°; C3-S5-C6-C7 -180°; C6-C7-C8-O9 -180° | 0.93 |
| 5 | C1-C2-C3-S4 -120°; C2-C3-S4-H14 65°; C2-C3-S5-C6 -172°; C3-S5-C6-C7 179°; C6-C7-C8-O9 -179° | 1.58 |

## CC(=O)[C@H]1CCC[C@H]2CCO[C@@H]2N1

| conformer | shape | energy above the lowest (kcal/mol) |
| --- | --- | --- |
| 1 | C1-C2-C4-C5 52° | 0.00 |
| 2 | C1-C2-C4-C5 -80° | 0.61 |
| 3 | C1-C2-C4-C5 -166° | 0.63 |
| 4 | C1-C2-C4-C5 152° | 1.27 |
| 5 | C1-C2-C4-C5 -152° | 1.32 |

## CP(C)[C@H]1CCC[C@H](C#Cc2ccccc2F)CC1

| conformer | shape | energy above the lowest (kcal/mol) |
| --- | --- | --- |
| 1 | C1-P2-C4-C5 160° | 0.00 |
| 2 | C1-P2-C4-C5 74° | 0.17 |
| 3 | C1-P2-C4-C5 -85° | 0.88 |
| 4 | C1-P2-C4-C5 40° | 1.06 |
| 5 | C1-P2-C4-C5 171° | 1.23 |

## CP(C)[C@H]1CCC[C@@H](C#Cc2ccccc2F)CC1

| conformer | shape | energy above the lowest (kcal/mol) |
| --- | --- | --- |
| 1 | C1-P2-C4-C5 159° | 0.00 |
| 2 | C1-P2-C4-C5 74° | 0.25 |
| 3 | C1-P2-C4-C5 59° | 1.05 |
| 4 | C1-P2-C4-C5 170° | 1.19 |
| 5 | C1-P2-C4-C5 -81° | 1.26 |

## C#C[C@H]1CCCC[C@H](OCCS(C)(=O)=O)[C@H]1C#Cc1ccccc1

| conformer | shape | energy above the lowest (kcal/mol) |
| --- | --- | --- |
| 1 | C7-C8-O9-C10 87°; C8-O9-C10-C11 -168°; O9-C10-C11-S12 69°; C10-C11-S12-C13 -81° | 0.00 |
| 2 | C7-C8-O9-C10 96°; C8-O9-C10-C11 81°; O9-C10-C11-S12 179°; C10-C11-S12-C13 178° | 0.94 |
| 3 | C7-C8-O9-C10 94°; C8-O9-C10-C11 80°; O9-C10-C11-S12 -178°; C10-C11-S12-C13 -73° | 1.68 |
| 4 | C7-C8-O9-C10 159°; C8-O9-C10-C11 -166°; O9-C10-C11-S12 68°; C10-C11-S12-C13 -81° | 1.72 |
| 5 | C7-C8-O9-C10 175°; C8-O9-C10-C11 -64°; O9-C10-C11-S12 -168°; C10-C11-S12-C13 -165° | 1.75 |

## C#C[C@H]1CCCC[C@H](OCCS(C)(=O)=O)[C@@H]1C#Cc1ccccc1

| conformer | shape | energy above the lowest (kcal/mol) |
| --- | --- | --- |
| 1 | C7-C8-O9-C10 168°; C8-O9-C10-C11 -176°; O9-C10-C11-S12 -72°; C10-C11-S12-C13 70° | 0.00 |
| 2 | C7-C8-O9-C10 153°; C8-O9-C10-C11 168°; O9-C10-C11-S12 -68°; C10-C11-S12-C13 81° | 0.19 |
| 3 | C7-C8-O9-C10 89°; C8-O9-C10-C11 -176°; O9-C10-C11-S12 -64°; C10-C11-S12-C13 79° | 2.07 |
| 4 | C7-C8-O9-C10 85°; C8-O9-C10-C11 -177°; O9-C10-C11-S12 -66°; C10-C11-S12-C13 80° | 2.45 |